# Calculated proton affinities (isolated molecules, 298.15 K, machine-learned potential, ±2 kJ/mol)

## CCC1CCCC(O)C1

ion formed	atom	proton affinity (kJ/mol)
CCC1CCCC([OH2+])C1	O	813.0

## C=CCOCC=C[N+](=O)[O-]

ion formed	atom	proton affinity (kJ/mol)
C=CC[OH+]CC=C[N+](=O)[O-]	O	831.5

## COC(=O)N1CCC(CN)C1

ion formed	atom	proton affinity (kJ/mol)
COC(=O)N1CCC(C[NH3+])C1	N	952.7
COC(=[OH+])N1CCC(CN)C1	O	911.2
C[OH+]C(=O)N1CCC(CN)C1	O	790.9

## c1cc2c(cn1)CCOC2

ion formed	atom	proton affinity (kJ/mol)
c1cc2c(c[nH+]1)CCOC2	N	948.2
c1cc2c(cn1)CC[OH+]C2	O	793.8